**Geometry, computed (gas phase, Å, at the energy minimum)**

29
C12H10N4O3
H -3.690 -0.965 -2.624
H 0.983 0.700 1.766
O 1.119 -0.345 -0.022
C 4.588 1.091 -1.332
C -4.004 0.751 0.134
C 0.398 0.502 0.869
C 3.048 -0.710 -1.302
H -1.607 1.649 2.199
H -2.293 0.159 2.888
H 0.153 1.448 0.387
H 5.514 1.551 -1.647
H 4.892 -0.770 -2.392
C 2.298 0.133 -0.468
O 0.063 -1.357 3.007
N 3.835 1.834 -0.543
C -3.390 -0.580 -1.658
C -2.150 -0.943 -1.124
N 2.666 1.342 -0.103
C -1.896 -0.391 0.113
C -2.805 0.437 0.747
H -4.755 1.396 0.569
H 2.683 -1.694 -1.554
H -1.476 -1.604 -1.648
O -0.810 -2.561 1.425
N -0.512 -1.498 1.939
C 4.237 -0.203 -1.746
N -4.281 0.230 -1.069
C -1.934 0.634 1.978
C -0.873 -0.232 1.211

Structure: O=[N+]([O-])[C@]1(COc2cccnn2)Cc2cnccc21

40
C11H19BrN6O2Si
N -2.893 2.187 0.472
H 2.311 -1.594 -2.068
N -1.780 2.849 0.303
O -3.593 -0.047 0.582
H 1.517 -3.854 -0.882
C -2.594 0.876 0.440
N -0.769 1.960 0.169
H -0.631 -0.186 0.151
Si 0.910 2.545 0.006
N -3.381 -2.292 0.148
H -1.132 -2.366 -1.355
H 0.171 -2.592 -2.544
H -1.909 -3.751 2.620
H -0.382 -0.957 -2.119
H 2.260 4.053 1.408
C -1.252 0.692 0.244
H 1.189 3.056 2.401
O -2.866 -3.395 0.826
Br -1.982 -0.579 3.554
C 1.910 0.961 0.032
H 0.143 -3.659 0.216
C 1.985 -1.205 -1.091
C -2.486 -1.655 2.131
C -2.339 -2.991 1.993
H 0.824 2.799 -2.438
C 1.260 3.621 1.471
H 1.751 -3.121 0.720
H 0.333 4.283 -1.618
N 0.774 -1.870 -0.641
H 1.503 0.343 0.838
C -0.195 -1.954 -1.726
H 2.323 0.611 -1.949
H 2.047 3.870 -1.732
N 1.745 0.218 -1.221
H 2.773 -1.423 -0.360
C -3.157 -1.272 0.932
H 2.962 1.140 0.292
C 1.045 3.458 -1.598
C 1.067 -3.195 -0.124
H 0.537 4.435 1.516

Structure: CN(C)CNC[Si](C)(C)n1cc(Oc2nocc2Br)nn1

30
C15H12N2O
H -3.041 0.928 4.913
C 0.515 0.549 -0.138
C 0.738 -0.978 -4.722
N -0.074 1.422 2.162
C -1.113 1.661 4.383
N -1.586 -0.135 2.722
H 0.492 2.243 2.290
C -0.952 0.951 3.096
H 3.873 -0.082 -3.815
O -0.467 2.674 4.579
C -1.416 -1.429 0.569
H -2.142 -2.182 0.840
H -1.713 0.087 5.675
H -2.138 1.728 6.236
H 1.227 1.313 -0.417
C 0.190 -0.478 -1.016
H 2.566 -0.720 -5.819
C -2.067 1.073 5.375
C 2.820 -0.310 -3.726
C 0.123 -0.919 -3.477
C 0.848 -0.553 -2.340
C -0.140 0.568 1.092
H -0.985 -2.249 -1.349
H 2.787 0.004 -1.606
C -0.772 -1.452 -0.651
H -0.933 -1.135 -3.389
C -1.095 -0.399 1.459
C 2.205 -0.253 -2.481
H 0.159 -1.254 -5.593
C 2.088 -0.673 -4.851

Structure: CC(=O)c1nc2ccc(-c3ccccc3)cc2[nH]1

21
C7H12N2
C -1.711 0.454 0.157
H 2.543 -1.591 0.200
C 0.865 -1.116 1.572
N -0.950 1.275 -2.090
C 2.259 -0.964 1.032
H -0.406 2.075 -0.268
C 0.705 0.285 -0.625
C 1.237 0.103 0.771
H 0.541 -0.697 -1.081
H -1.139 0.380 -2.527
C -2.064 -0.872 -0.346
H -2.601 1.083 0.122
H -1.401 0.360 1.197
H 1.437 0.802 -1.247
H -1.788 1.833 -2.181
H 0.721 -1.007 2.637
H 3.052 -0.748 1.732
C -0.590 1.086 -0.694
H 0.226 -1.847 1.098
N -2.302 -1.912 -0.793
H 1.365 1.019 1.335

Structure: N#CC[C@H](N)CC1CC1

20
C5H11NO2S
H -0.720 -2.170 -0.091
H -0.957 -0.619 -2.142
H -0.979 -0.209 1.421
S 0.735 1.514 1.804
H 0.158 -3.175 -2.225
H 0.993 -2.590 -0.020
C -0.159 0.253 0.885
O -0.843 -1.462 -2.596
C -0.696 2.550 2.122
C 0.616 -0.499 -0.115
O 1.541 2.216 0.770
N -0.359 0.542 -0.530
H 1.655 -0.208 -0.222
C 0.268 -1.916 -0.481
H -1.378 2.022 2.787
H 0.175 1.389 -0.738
C 0.254 -2.116 -1.989
H -0.330 3.454 2.603
H -1.175 2.789 1.175
H 1.201 -1.766 -2.416

Structure: C[S@](=O)[C@H]1N[C@@H]1CCO

20
C5H11NO2S
H 0.035 1.268 1.421
H -1.613 -1.077 0.321
H 1.052 0.161 -0.621
H 0.937 2.091 -2.168
C 0.037 -0.178 -0.798
O -0.997 2.082 -0.180
H -0.518 2.656 -3.034
N -0.224 -1.552 -1.220
H 0.131 1.027 -3.375
C 0.134 -0.418 2.426
H 1.325 -1.600 1.081
H 0.693 -0.711 3.314
C 0.273 -1.506 1.360
H -0.917 -0.323 2.715
C -0.543 -1.140 0.156
S -1.055 1.122 -1.322
H 0.657 -2.055 -1.246
H -0.056 -2.463 1.772
O 0.660 0.824 2.012
C -0.010 1.793 -2.613

Structure: C[S@](=O)[C@@H]1N[C@H]1CCO